# Isomers of C7H13NO2, computed (gas phase, 298.15 K, ±0.5 kcal/mol)

isomer: relative enthalpy (kcal/mol)
C=C(CN)CO/C=C\OC: 58.1
NC[C@@H]1CCC(=O)[C@H](O)C1: 0.0